Vibrations of CC(=O)NC(F)(F)[C@@]1(Cl)OC[C@]2(Cl)COCC[C@@]21Br, C10H12BrCl2F2NO3, computed (isolated molecules, harmonic)

Harmonic vibrations (cm^-1): 40, 50, 62, 87, 104, 124, 141, 154, 172, 173, 188, 195, 221, 236, 253, 294, 321, 329, 356, 370, 398, 405, 434, 449, 478, 506, 510, 534, 558, 569, 618, 621, 664, 744, 812, 820, 832, 857, 917, 920, 936, 979, 1002, 1025, 1028, 1067, 1074, 1083, 1100, 1117, 1121, 1134, 1172, 1187, 1209, 1236, 1249, 1265, 1269, 1302, 1343, 1349, 1377, 1379, 1393, 1417, 1422, 1474, 1482, 1494, 1496, 1506, 1514, 1523, 1778, 3023, 3026, 3064, 3069, 3078, 3117, 3126, 3133, 3147, 3160, 3182, 3608
Zero-point energy: 141.2 kcal/mol
Entropy at 298.15 K (vibrations below 60 cm^-1 counted as 60): 580.4 J/(mol K)
Rotational constants (GHz): 0.447, 0.205, 0.201